Molecules in contact, calculated (isolated molecules, best geometry found, against the relaxed molecules far apart, machine-learned potential, ±0.1 kcal/mol):

pair: energy gained on contact (kcal/mol)
C1=CC1 with benzonitrile (N#Cc1ccccc1): 3.1
hydrosulfide ([SH-]) with acetylene (C#C): 9.7
OC/C=C/S with acetic acid (CC(=O)O): 10.1
N[C@@](O)([SiH3])CO with methyl formate (COC=O): 5.8